Conformers of N#CCCC(=S)OC[N+](=O)[O-], computed (gas phase, atoms numbered as in the SMILES, hydrogens last, machine-learned potential, ±0.004 eV)

conformer: shape | energy above the lowest (eV)
1: C2-C3-C4-C5 -68°; C3-C4-C5-S6 -18°; C4-C5-O7-C8 174°; C5-O7-C8-N9 -78°; O7-C8-N9-O10 -3° | 0.000
2: C2-C3-C4-C5 -178°; C3-C4-C5-S6 -100°; C4-C5-O7-C8 -172°; C5-O7-C8-N9 78°; O7-C8-N9-O10 -178° | 0.009
3: C2-C3-C4-C5 56°; C3-C4-C5-S6 -141°; C4-C5-O7-C8 178°; C5-O7-C8-N9 -79°; O7-C8-N9-O10 -4° | 0.035
4: C2-C3-C4-C5 -75°; C3-C4-C5-S6 -114°; C4-C5-O7-C8 -169°; C5-O7-C8-N9 76°; O7-C8-N9-O10 -179° | 0.040
5: C2-C3-C4-C5 -178°; C3-C4-C5-S6 -112°; C4-C5-O7-C8 178°; C5-O7-C8-N9 -79°; O7-C8-N9-O10 178° | 0.057